Effects of one substituent (calculated, gas phase, 298.15 K, machine-learned potential, ±2 kJ/mol)

Bond dissociation enthalpy

substituent: molecule, product, bond dissociation enthalpy (kJ/mol)
vinyl: C=CCCCCC=C, C=C[CH]CCCC=C + [H], 356
amino: C=CCCCCN, C=CCCC[CH]N + [H], 385
dimethylamino: C=CCCCCN(C)C, C=CCCC[CH]N(C)C + [H], 386
methylthio: C=CCCCCSC, C=CCCC[CH]SC + [H], 389
methoxycarbonyl: C=CCCCCC(=O)OC, C=CCCC[CH]C(=O)OC + [H], 393
nitroamino: C=CCCCCN[N+](=O)[O-], C=CCCC[CH]N[N+](=O)[O-] + [H], 394
methoxy: C=CCCCCOC, C=CCCC[CH]OC + [H], 398
acetoxy: C=CCCCCOC(C)=O, C=CCCC[CH]OC(C)=O + [H], 409
dimethoxyphosphoryl: C=CCCCCP(=O)(OC)OC, C=CCCC[CH]P(=O)(OC)OC + [H], 415
hydroxymethyl: C=CCCCCCO, C=CCCC[CH]CO + [H], 415
fluoro: C=CCCCCF, C=CCCC[CH]F + [H], 415
methylsulfonyl: C=CCCCCS(C)(=O)=O, C=CCCC[CH]S(C)(=O)=O + [H], 418

Deprotonation enthalpy

substituent: molecule, product, deprotonation enthalpy (kJ/mol)
nitro: NCNC(=O)NC[N+](=O)[O-], NC[N-]C(=O)NC[N+](=O)[O-], 1445
carbamoyl: NCNC(=O)NCC(N)=O, NC[N-]C(=O)NCC(N)=O, 1453
acetyl: CC(=O)CNC(=O)NCN, CC(=O)CNC(=O)[N-]CN, 1464
hydroxymethyl: NCNC(=O)NCCO, NC[N-]C(=O)NCCO, 1464
acetamido: CC(=O)NCNC(=O)NCN, CC(=O)NCNC(=O)[N-]CN, 1466
formyl: NCNC(=O)NCC=O, NC[N-]C(=O)NCC=O, 1468
ethynyl: C#CCNC(=O)NCN, C#CCNC(=O)[N-]CN, 1481
aminomethyl: NCCNC(=O)NCN, NCCNC(=O)[N-]CN, 1490
isopropyl: CC(C)CNC(=O)NCN, CC(C)CNC(=O)[N-]CN, 1490
tert-butyl: CC(C)(C)CNC(=O)NCN, CC(C)(C)CNC(=O)[N-]CN, 1491
methyl: CCNC(=O)NCN, CCNC(=O)[N-]CN, 1496
dimethylamino: CN(C)CNC(=O)NCN, CN(C)CNC(=O)[N-]CN, 1501

Hydrogenation of the C#C bond to C=C with [H][H]

substituent: molecule, product, reaction enthalpy (kJ/mol)
trifluoromethoxy: CSCC#COC(F)(F)F, CSCC=COC(F)(F)F, -236
chloromethyl: CSCC#CCCl, CSCC=CCCl, -184
fluoromethyl: CSCC#CCF, CSCC=CCF, -182
H: C#CCSC, C=CCSC, -177
methoxymethyl: COCC#CCSC, COCC=CCSC, -176
4-pyridyl: CSCC#Cc1ccncc1, CSCC=Cc1ccncc1, -176
aminomethyl: CSCC#CCN, CSCC=CCN, -173
ethyl: CCC#CCSC, CCC=CCSC, -170
silyl: CSCC#C[SiH3], CSCC=C[SiH3], -143